## Conformers of CC(C)c1cccc(/C=C\CBr)c1, computed (isolated molecules, atoms numbered as in the SMILES, hydrogens last, ±0.4 kJ/mol)

conformer: shape, relative energy (kJ/mol)
1: C1-C2-C4-C5 -114°; C7-C8-C9-C10 -140°; C9-C10-C11-Br12 -105°, 0.00
2: C1-C2-C4-C5 -57°; C7-C8-C9-C10 -141°; C9-C10-C11-Br12 -105°, 2.37
3: C1-C2-C4-C5 -62°; C7-C8-C9-C10 40°; C9-C10-C11-Br12 -105°, 3.27
4: C1-C2-C4-C5 -124°; C7-C8-C9-C10 -41°; C9-C10-C11-Br12 105°, 3.46